Reaction thermochemistry (calculated, gas phase, 298.15 K, ±2 kJ/mol)

| reaction | type | reaction enthalpy (kJ/mol) |
| --- | --- | --- |
| O=CN(CF)CC(F)F + methane, C ⇌ CCN(C=O)CF + FCF | exchange of groups with methane | 26 |
| O=CN(CF)CC(F)F + chlorine, ClCl ⇌ O=CN(CC(F)F)C(F)Cl + hydrogen chloride, Cl | chlorination of a saturated carbon | -119 |
| O=CN(CF)CC(F)F + hydrogen peroxide, OO ⇌ O=C(O)N(CF)CC(F)F + water, O | oxidation of the C(=O)-H group with hydrogen peroxide | -343 |
| O=CN(CF)CC(F)F + methane, C ⇌ CC(F)F + CN(C=O)CF | exchange of groups with methane | 2 |
| O=CN(CF)CC(F)F + chlorine, ClCl ⇌ O=CN(CF)C(Cl)C(F)F + hydrogen chloride, Cl | chlorination of a saturated carbon | -109 |
| O=CN(CF)CC(F)F + water, O ⇌ FCNCC(F)F + formic acid, O=CO | hydrolysis of the C(=O)-N bond | 12 |
| O=CN(CO)CBr + chlorine, ClCl ⇌ O=CN(CBr)C(O)Cl + hydrogen chloride, Cl | chlorination of a saturated carbon | -127 |
| O=CN(CO)CBr ⇌ O=CN(C=O)CBr + hydrogen, [H][H] | loss of hydrogen from the alcohol | 44 |
| O=CN(CO)CBr + chlorine, ClCl ⇌ O=CN(CO)C(Cl)Br + hydrogen chloride, Cl | chlorination of a saturated carbon | -103 |
| O=CN(CO)CBr + hydrogen chloride, Cl ⇌ O=CN(CO)CCl + hydrogen bromide, Br | exchange of bromine for chlorine | 9 |
| O=CN(CO)CBr + hydrogen peroxide, OO ⇌ O=C(O)N(CO)CBr + water, O | oxidation of the C(=O)-H group with hydrogen peroxide | -347 |
| O=CN(CO)CBr + ammonia, N ⇌ NCN(C=O)CO + hydrogen bromide, Br | exchange of bromine for amino | 3 |
| O=CN(CO)CBr + water, O ⇌ formic acid, O=CO + OCNCBr | hydrolysis of the C(=O)-N bond | 9 |
| O=CN(CO)CC(F)F + water, O ⇌ formic acid, O=CO + OCNCC(F)F | hydrolysis of the C(=O)-N bond | 30 |
| O=CN(CO)CC(F)F ⇌ O=CN(C=O)CC(F)F + hydrogen, [H][H] | loss of hydrogen from the alcohol | 40 |
| O=CN(CO)CC(F)F + chlorine, ClCl ⇌ O=CN(CO)CC(F)(F)Cl + hydrogen chloride, Cl | chlorination of a saturated carbon | -120 |
| O=CN(CO)CC(F)F + chlorine, ClCl ⇌ O=CN(CO)C(Cl)C(F)F + hydrogen chloride, Cl | chlorination of a saturated carbon | -109 |
| O=CN(CO)CC(F)F + hydrogen peroxide, OO ⇌ O=C(O)N(CO)CC(F)F + water, O | oxidation of the C(=O)-H group with hydrogen peroxide | -344 |
| O=CN(CO)CC(F)F + methane, C ⇌ CC(F)F + CN(C=O)CO | exchange of groups with methane | 8 |
| O=CN(CO)CC(F)F + methane, C ⇌ CCN(C=O)CO + FCF | exchange of groups with methane | 31 |
| O=CN(CO)CF + water, O ⇌ formic acid, O=CO + OCNCF | hydrolysis of the C(=O)-N bond | 12 |
| O=CN(CO)CF ⇌ O=CN(C=O)CF + hydrogen, [H][H] | loss of hydrogen from the alcohol | 49 |
| O=CN(CO)CF + hydrogen peroxide, OO ⇌ O=C(O)N(CO)CF + water, O | oxidation of the C(=O)-H group with hydrogen peroxide | -346 |
| O=CN(CO)CF + chlorine, ClCl ⇌ O=CN(CO)C(F)Cl + hydrogen chloride, Cl | chlorination of a saturated carbon | -117 |
| O=CN(CO)CF + chlorine, ClCl ⇌ O=CN(CF)C(O)Cl + hydrogen chloride, Cl | chlorination of a saturated carbon | -122 |